Computed bonds broken and formed (gas phase, 298.15 K, bond dissociation enthalpies in kJ/mol, from a machine-learned potential, ±2 kJ/mol):

CC1CCCC(NN)C1 + hydrogen peroxide (OO) → hydroxylamine (NO) + CC1CCCC(NO)C1: ΔH -51 kJ/mol
  broken: N-N in CC1CCCC(NN)C1 272, O-O in hydrogen peroxide (OO) 210
  formed: N-O in hydroxylamine (NO) 266, N-O in CC1CCCC(NO)C1 267

CC1CCCC1B(O)O + chlorine (ClCl) → hydrogen chloride (Cl) + OB(O)C1CCCC1CCl: ΔH -114 kJ/mol
  broken: H-C in CC1CCCC1B(O)O 418, Cl-Cl in chlorine (ClCl) 242
  formed: H-Cl in hydrogen chloride (Cl) 431, C-Cl in OB(O)C1CCCC1CCl 343